Conformers (computed, gas phase, atoms numbered as in the SMILES, hydrogens last, machine-learned potential, ±0.1 kcal/mol)

CC(C)(C)C/N=C/CCl

conformer: shape, energy above the lowest (kcal/mol)
- 1: C1-C2-C5-N6 59°; C2-C5-N6-C7 -123°; N6-C7-C8-Cl9 -122°, 0.00
- 2: C1-C2-C5-N6 180°; C2-C5-N6-C7 -126°; N6-C7-C8-Cl9 123°, 0.18

CP(C)[C@@H]1C(=O)NC(=O)[C@@H]1CO

- 1: C1-P2-C4-C5 37°; C8-C10-C11-O12 66°; C10-C11-O12-H24 -57°; hydrogen bond O12-H···O9 2.10 Å, 0.00
- 2: C1-P2-C4-C5 -167°; C8-C10-C11-O12 -60°; C10-C11-O12-H24 -81°, 1.23
- 3: C1-P2-C4-C5 -164°; C8-C10-C11-O12 62°; C10-C11-O12-H24 -56°; hydrogen bond O12-H···O9 2.05 Å, 1.81
- 4: C1-P2-C4-C5 -65°; C8-C10-C11-O12 169°; C10-C11-O12-H24 165°, 2.35
- 5: C1-P2-C4-C5 -61°; C8-C10-C11-O12 173°; C10-C11-O12-H24 88°, 3.09

CP(C)[C@@H]1C(=O)NC(=O)[C@H]1CO

- 1: C1-P2-C4-C5 -176°; C8-C10-C11-O12 -66°; C10-C11-O12-H24 50°; hydrogen bond O12-H···O9 2.12 Å, 0.00
- 2: C1-P2-C4-C5 39°; C8-C10-C11-O12 59°; C10-C11-O12-H24 -82°, 0.14
- 3: C1-P2-C4-C5 -174°; C8-C10-C11-O12 65°; C10-C11-O12-H24 -164°, 1.20
- 4: C1-P2-C4-C5 -62°; C8-C10-C11-O12 176°; C10-C11-O12-H24 68°, 1.36
- 5: C1-P2-C4-C5 166°; C8-C10-C11-O12 -66°; C10-C11-O12-H24 51°; hydrogen bond O12-H···O9 2.11 Å, 1.62

C#C/C=C(\CC#C)C1CC1

- 1: C3-C4-C5-C6 124°; C3-C4-C8-C9 95°, 0.00
- 2: C3-C4-C5-C6 121°; C3-C4-C8-C9 -15°, 0.39

C[C@@H](CCN)C(F)(F)F

- 1: C1-C2-C3-C4 -62°; C2-C3-C4-N5 -56°; C3-C4-N5-H18 177°; C1-C2-C6-F7 -62°, 0.00
- 2: C1-C2-C3-C4 -59°; C2-C3-C4-N5 -58°; C3-C4-N5-H18 -167°; C1-C2-C6-F7 58°, 1.08
- 3: C1-C2-C3-C4 -64°; C2-C3-C4-N5 -176°; C3-C4-N5-H18 -59°; C1-C2-C6-F7 177°, 1.12
- 4: C1-C2-C3-C4 -61°; C2-C3-C4-N5 -60°; C3-C4-N5-H18 -54°; C1-C2-C6-F7 58°, 1.17
- 5: C1-C2-C3-C4 -63°; C2-C3-C4-N5 -174°; C3-C4-N5-H18 178°; C1-C2-C6-F7 -63°, 1.39

CS(=O)(=O)[C@@H]1O[C@@H]1C(F)F

- 1: C1-S2-C5-O6 -65°; O6-C7-C8-F9 85°, 0.00
- 2: C1-S2-C5-O6 154°; O6-C7-C8-F9 96°, 1.03
- 3: C1-S2-C5-O6 -16°; O6-C7-C8-F9 -11°, 2.65
- 4: C1-S2-C5-O6 -5°; O6-C7-C8-F9 -40°, 5.50